**Conformers of C[Si](C)(C)[C@H]1C[C@H]1/C=C/[SiH3], calculated (isolated molecules, atoms numbered as in the SMILES, hydrogens last, ±0.4 kJ/mol)**

conformer: shape | energy above the lowest (kJ/mol)
- 1: C1-Si2-C5-C6 -135°; C6-C7-C8-C9 -151° | 0.00
- 2: C1-Si2-C5-C6 -131°; C6-C7-C8-C9 -17° | 3.92